Conformers of C=C(F)/C=C\C#N (computed, isolated molecules, atoms numbered as in the SMILES, hydrogens last, from a machine-learned potential, ±0.4 kJ/mol)

conformer: shape, ΔE (kJ/mol)
1: C1-C2-C4-C5 180°, 0.00
2: C1-C2-C4-C5 2°, 1.78